Calculated conformers (gas phase, atoms numbered as in the SMILES, hydrogens last, ±0.4 kJ/mol):

C/N=C/C=C\C(F)F

conformer	shape	ΔE (kJ/mol)
1	N2-C3-C4-C5 180°; C4-C5-C6-F7 -122°	0.0
2	N2-C3-C4-C5 -19°; C4-C5-C6-F7 -136°	5.5
3	N2-C3-C4-C5 -47°; C4-C5-C6-F7 -30°	29.3

C/N=C\C=C/C(F)F

conformer	shape	ΔE (kJ/mol)
1	N2-C3-C4-C5 180°; C4-C5-C6-F7 -123°	0.0
2	N2-C3-C4-C5 178°; C4-C5-C6-F7 121°	0.4
3	N2-C3-C4-C5 62°; C4-C5-C6-F7 -118°	3.5
4	N2-C3-C4-C5 179°; C4-C5-C6-F7 59°	7.5

C/N=C\C=C\C(F)F

conformer	shape	ΔE (kJ/mol)
1	N2-C3-C4-C5 180°; C4-C5-C6-F7 -121°	0.0
2	N2-C3-C4-C5 44°; C4-C5-C6-F7 -121°	11.4

CC(=O)[C@H]1OS[C@](Nc2ccccc2)(S(C)(=O)=O)[C@@H]1C

conformer	shape	ΔE (kJ/mol)
1	C1-C2-C4-O5 -22°; S6-C7-N8-C9 73°; C7-N8-C9-C10 151°; S6-C7-S15-C16 50°; hydrogen bond N8-H···O17 2.16 Å	0.0
2	C1-C2-C4-O5 -21°; S6-C7-N8-C9 -61°; C7-N8-C9-C10 -113°; S6-C7-S15-C16 47°	1.6
3	C1-C2-C4-O5 -20°; S6-C7-N8-C9 -61°; C7-N8-C9-C10 -111°; S6-C7-S15-C16 49°	4.3
4	C1-C2-C4-O5 137°; S6-C7-N8-C9 71°; C7-N8-C9-C10 158°; S6-C7-S15-C16 50°; hydrogen bond N8-H···O17 2.16 Å	8.6
5	C1-C2-C4-O5 10°; S6-C7-N8-C9 -62°; C7-N8-C9-C10 71°; S6-C7-S15-C16 54°	14.4

CC(=O)[C@H]1OS[C@@](Nc2ccccc2)(S(C)(=O)=O)[C@@H]1C

conformer	shape	ΔE (kJ/mol)
1	C1-C2-C4-O5 -25°; S6-C7-N8-C9 60°; C7-N8-C9-C10 -67°; S6-C7-S15-C16 -51°	0.0
2	C1-C2-C4-O5 -26°; S6-C7-N8-C9 -72°; C7-N8-C9-C10 38°; S6-C7-S15-C16 -54°; hydrogen bond N8-H···O17 2.19 Å	5.3
3	C1-C2-C4-O5 -26°; S6-C7-N8-C9 -70°; C7-N8-C9-C10 -152°; S6-C7-S15-C16 -54°; hydrogen bond N8-H···O18 2.19 Å	5.3
4	C1-C2-C4-O5 -26°; S6-C7-N8-C9 -73°; C7-N8-C9-C10 -142°; S6-C7-S15-C16 -54°; hydrogen bond N8-H···O18 2.19 Å	5.3
5	C1-C2-C4-O5 -22°; S6-C7-N8-C9 36°; C7-N8-C9-C10 27°; S6-C7-S15-C16 -151°	14.6

CSCOC(=O)c1cccc(C(=O)O)c1

conformer	shape	ΔE (kJ/mol)
1	C1-S2-C3-O4 79°; S2-C3-O4-C5 -100°; C3-O4-C5-O6 -1°; O4-C5-C7-C8 176°; C10-C11-C12-O13 -1°	0.0
2	C1-S2-C3-O4 -70°; S2-C3-O4-C5 -179°; C3-O4-C5-O6 1°; O4-C5-C7-C8 179°; C10-C11-C12-O13 1°	2.2
3	C1-S2-C3-O4 -70°; S2-C3-O4-C5 178°; C3-O4-C5-O6 1°; O4-C5-C7-C8 -3°; C10-C11-C12-O13 1°	2.9
4	C1-S2-C3-O4 70°; S2-C3-O4-C5 -178°; C3-O4-C5-O6 -1°; O4-C5-C7-C8 3°; C10-C11-C12-O13 180°	4.4